Geometry (computed, gas phase, Å, at the energy minimum)

C/N=C(/CCc1ccccc1)COC, C12H17NO:

Rotational constants (GHz): 0.891, 0.561, 0.488

31
C/N=C(/CCc1ccccc1)COC
C 1.77 0.47 2.89
N 1.82 1.24 1.65
C 1.58 0.63 0.55
C 1.54 1.44 -0.72
C 0.17 2.13 -0.87
C -0.98 1.17 -0.77
C -1.75 1.11 0.39
C -2.78 0.18 0.52
C -3.05 -0.71 -0.51
C -2.29 -0.66 -1.68
C -1.27 0.27 -1.80
C 1.24 -0.84 0.49
O 1.35 -1.33 -0.83
C 0.83 -2.63 -0.94
H 2.55 -0.30 2.91
H 1.94 1.15 3.72
H 0.81 -0.01 3.03
H 1.73 0.80 -1.57
H 2.31 2.20 -0.66
H 0.14 2.65 -1.83
H 0.08 2.88 -0.08
H -1.54 1.80 1.20
H -3.37 0.15 1.43
H -3.85 -1.43 -0.42
H -2.50 -1.34 -2.49
H -0.67 0.30 -2.70
H 0.21 -0.97 0.86
H 1.90 -1.41 1.15
H 0.96 -2.95 -1.97
H -0.24 -2.64 -0.69
H 1.35 -3.33 -0.28

CC(C)(F)CS(C)(=O)=O, C5H11FO2S:

Rotational constants (GHz): 2.419, 0.939, 0.927

20
CC(C)(F)CS(C)(=O)=O
C -1.70 -0.50 0.44
C -0.51 -0.64 -0.49
C -0.53 -1.97 -1.22
F -0.62 0.36 -1.47
C 0.85 -0.46 0.17
S 1.17 1.00 1.14
C 0.92 2.36 0.06
O 2.57 0.94 1.46
O 0.21 1.08 2.20
H -1.64 -1.23 1.25
H -1.74 0.49 0.88
H -2.61 -0.68 -0.13
H -0.48 -2.79 -0.51
H -1.46 -2.06 -1.78
H 0.30 -2.04 -1.91
H 1.03 -1.27 0.89
H 1.63 -0.50 -0.59
H 1.19 3.24 0.65
H -0.12 2.40 -0.24
H 1.57 2.27 -0.80

C#CC1=CCCS1(=O)=O, C6H6O2S:

Rotational constants (GHz): 2.140, 1.425, 1.041

15
C#CC1=CCCS1(=O)=O
C 1.49 -2.23 2.14
C 0.91 -1.53 1.34
C 0.27 -0.66 0.43
C -0.52 -0.95 -0.61
C -1.10 0.22 -1.36
C -0.31 1.46 -0.95
S 0.39 1.10 0.65
O 1.76 1.51 0.72
O -0.52 1.49 1.68
H 1.99 -2.85 2.84
H -0.77 -1.96 -0.89
H -1.05 0.06 -2.43
H -2.16 0.33 -1.10
H 0.53 1.64 -1.62
H -0.91 2.36 -0.85

O[C@H](/C=C/[SiH3])c1ccc(Cl)cc1, C9H11ClOSi:

Rotational constants (GHz): 1.388, 0.282, 0.250

23
O[C@H](/C=C/[SiH3])c1ccc(Cl)cc1
O 1.13 -1.40 1.77
C 0.07 -0.95 0.94
C 0.27 -1.43 -0.47
C -0.60 -2.19 -1.15
Si -0.31 -2.74 -2.89
C 0.05 0.56 0.98
C 1.15 1.29 1.41
C 1.12 2.68 1.40
C -0.01 3.34 0.94
Cl -0.05 5.07 0.92
C -1.12 2.62 0.50
C -1.08 1.24 0.52
H 1.21 -2.35 1.66
H -0.89 -1.32 1.30
H 1.21 -1.12 -0.93
H -1.52 -2.47 -0.63
H -1.35 -2.21 -3.79
H -0.34 -4.22 -2.99
H 1.02 -2.25 -3.32
H 2.02 0.77 1.78
H 1.97 3.26 1.74
H -2.00 3.15 0.15
H -1.94 0.67 0.17